Computed conformers (isolated molecules, atoms numbered as in the SMILES, hydrogens last, machine-learned potential, ±0.1 kcal/mol):

CC(=O)OC/C=C\[C@@H]1CO1

conformer,shape,energy above the lowest (kcal/mol)
1,C1-C2-O4-C5 -176°; C2-O4-C5-C6 88°; O4-C5-C6-C7 -116°; C6-C7-C8-C9 -137°,0.00
2,C1-C2-O4-C5 179°; C2-O4-C5-C6 180°; O4-C5-C6-C7 125°; C6-C7-C8-C9 -151°,0.89
3,C1-C2-O4-C5 -179°; C2-O4-C5-C6 -80°; O4-C5-C6-C7 -125°; C6-C7-C8-C9 82°,1.56
4,C1-C2-O4-C5 -180°; C2-O4-C5-C6 178°; O4-C5-C6-C7 131°; C6-C7-C8-C9 -65°,2.17
5,C1-C2-O4-C5 179°; C2-O4-C5-C6 123°; O4-C5-C6-C7 144°; C6-C7-C8-C9 88°,2.44

CC(=O)OC/C=C/C=O

conformer,shape,energy above the lowest (kcal/mol)
1,C1-C2-O4-C5 -180°; C2-O4-C5-C6 179°; O4-C5-C6-C7 1°; C6-C7-C8-O9 180°,0.00
2,C1-C2-O4-C5 180°; C2-O4-C5-C6 -79°; O4-C5-C6-C7 -120°; C6-C7-C8-O9 -180°,0.34
3,C1-C2-O4-C5 180°; C2-O4-C5-C6 175°; O4-C5-C6-C7 130°; C6-C7-C8-O9 -180°,0.67
4,C1-C2-O4-C5 177°; C2-O4-C5-C6 -83°; O4-C5-C6-C7 122°; C6-C7-C8-O9 -179°,0.88
5,C1-C2-O4-C5 -180°; C2-O4-C5-C6 -180°; O4-C5-C6-C7 0°; C6-C7-C8-O9 0°,1.71

CC(=O)OC/C=C\C=O

conformer,shape,energy above the lowest (kcal/mol)
1,C1-C2-O4-C5 179°; C2-O4-C5-C6 76°; O4-C5-C6-C7 174°; C6-C7-C8-O9 1°,0.00
2,C1-C2-O4-C5 179°; C2-O4-C5-C6 177°; O4-C5-C6-C7 179°; C6-C7-C8-O9 1°,0.43
3,C1-C2-O4-C5 180°; C2-O4-C5-C6 81°; O4-C5-C6-C7 120°; C6-C7-C8-O9 177°,0.65
4,C1-C2-O4-C5 -180°; C2-O4-C5-C6 -174°; O4-C5-C6-C7 -134°; C6-C7-C8-O9 -178°,0.77

CC(=O)OC/C=C/CCO

conformer,shape,energy above the lowest (kcal/mol)
1,C1-C2-O4-C5 175°; C2-O4-C5-C6 -70°; O4-C5-C6-C7 120°; C6-C7-C8-C9 109°; C7-C8-C9-O10 -60°; hydrogen bond O10-H···O3 2.25 Å,0.00
2,C1-C2-O4-C5 -179°; C2-O4-C5-C6 80°; O4-C5-C6-C7 118°; C6-C7-C8-C9 109°; C7-C8-C9-O10 -63°,1.25

CC(=O)OC/C=C\CCO

conformer,shape,energy above the lowest (kcal/mol)
1,C1-C2-O4-C5 174°; C2-O4-C5-C6 -172°; O4-C5-C6-C7 94°; C6-C7-C8-C9 -95°; C7-C8-C9-O10 70°,0.00
2,C1-C2-O4-C5 -176°; C2-O4-C5-C6 91°; O4-C5-C6-C7 -107°; C6-C7-C8-C9 107°; C7-C8-C9-O10 -162°,0.44
3,C1-C2-O4-C5 179°; C2-O4-C5-C6 80°; O4-C5-C6-C7 101°; C6-C7-C8-C9 -90°; C7-C8-C9-O10 72°,0.50
4,C1-C2-O4-C5 179°; C2-O4-C5-C6 69°; O4-C5-C6-C7 49°; C6-C7-C8-C9 -113°; C7-C8-C9-O10 62°,0.55
5,C1-C2-O4-C5 -179°; C2-O4-C5-C6 78°; O4-C5-C6-C7 109°; C6-C7-C8-C9 99°; C7-C8-C9-O10 -64°,0.96

CC(=O)OC/C=C\O

conformer,shape,energy above the lowest (kcal/mol)
1,C1-C2-O4-C5 180°; C2-O4-C5-C6 -84°; O4-C5-C6-C7 98°; C6-C7-O8-H16 -22°; hydrogen bond O8-H···O3 1.80 Å,0.00
2,C1-C2-O4-C5 -180°; C2-O4-C5-C6 180°; O4-C5-C6-C7 1°; C6-C7-O8-H16 0°,4.33
3,C1-C2-O4-C5 176°; C2-O4-C5-C6 -82°; O4-C5-C6-C7 -42°; C6-C7-O8-H16 10°,4.58
4,C1-C2-O4-C5 -179°; C2-O4-C5-C6 -176°; O4-C5-C6-C7 106°; C6-C7-O8-H16 -2°,6.18